Computed enthalpies of homolysis (isolated molecules, 298.15 K, some bonds left out, machine-learned potential, ±0.03 eV)

**Cc1cc2cc(C(=O)OC(Br)C#N)ncc2cc1F**

bond,radicals formed,enthalpy of homolysis (eV)
C-C,[CH3] + N#CC(Br)OC(=O)c1cc2c[c]c(F)cc2cn1,4.660
C-C,Cc1cc2c[c]ncc2cc1F + N#CC(Br)O[C]=O,4.584
C-O,Cc1cc2cc(C([O])=O)ncc2cc1F + N#C[CH]Br,3.247
C-Br,Cc1cc2cc(C(=O)O[CH]C#N)ncc2cc1F + [Br],2.397
C-C,Cc1cc2cc(C(=O)O[CH]Br)ncc2cc1F + [C]#N,4.800
C-F,Cc1[c]cc2cnc(C(=O)OC(Br)C#N)cc2c1 + [F],5.484
C-H,[CH2]c1cc2cc(C(=O)OC(Br)C#N)ncc2cc1F + [H],3.905
C-H,Cc1[c]c2cc(C(=O)OC(Br)C#N)ncc2cc1F + [H],4.954
C-H,Cc1cc2[c]c(C(=O)OC(Br)C#N)ncc2cc1F + [H],4.978
C-H,Cc1cc2cc(C(=O)O[C](Br)C#N)ncc2cc1F + [H],4.017
C-H,Cc1cc2cc(C(=O)OC(Br)C#N)n[c]c2cc1F + [H],4.633
C-H,Cc1cc2cc(C(=O)OC(Br)C#N)ncc2[c]c1F + [H],5.046

**Cc1cc2ccc(N(O)CO)cc2c(NCc2cccnc2)c1C**

bond,radicals formed,enthalpy of homolysis (eV)
C-C,[CH3] + Cc1[c]cc2ccc(N(O)CO)cc2c1NCc1cccnc1,4.456
C-N,Cc1cc2cc[c]cc2c(NCc2cccnc2)c1C + OC[N]O,3.830
N-O,Cc1cc2ccc([N]CO)cc2c(NCc2cccnc2)c1C + [OH],2.337
C-N,Cc1cc2ccc([N]O)cc2c(NCc2cccnc2)c1C + [CH2]O,2.831
C-O,[CH2]N(O)c1ccc2cc(C)c(C)c(NCc3cccnc3)c2c1 + [OH],4.084
C-N,Cc1[c]c2cc(N(O)CO)ccc2cc1C + [NH]Cc1cccnc1,4.403
C-N,Cc1cc2ccc(N(O)CO)cc2c([NH])c1C + [CH2]c1cccnc1,2.548
C-C,[CH2]Nc1c(C)c(C)cc2ccc(N(O)CO)cc12 + [c]1cccnc1,4.363
C-C,Cc1[c]c(NCc2cccnc2)c2cc(N(O)CO)ccc2c1 + [CH3],4.491
C-H,[CH2]c1cc2ccc(N(O)CO)cc2c(NCc2cccnc2)c1C + [H],3.841
C-H,Cc1[c]c2ccc(N(O)CO)cc2c(NCc2cccnc2)c1C + [H],4.909
C-H,Cc1cc2[c]cc(N(O)CO)cc2c(NCc2cccnc2)c1C + [H],4.890
C-H,Cc1cc2c[c]c(N(O)CO)cc2c(NCc2cccnc2)c1C + [H],4.923
O-H,Cc1cc2ccc(N([O])CO)cc2c(NCc2cccnc2)c1C + [H],3.167
C-H,Cc1cc2ccc(N(O)[CH]O)cc2c(NCc2cccnc2)c1C + [H],4.261
C-H,Cc1cc2ccc(N(O)CO)[c]c2c(NCc2cccnc2)c1C + [H],4.789
N-H,Cc1cc2ccc(N(O)CO)cc2c([N]Cc2cccnc2)c1C + [H],3.969
C-H,Cc1cc2ccc(N(O)CO)cc2c(N[CH]c2cccnc2)c1C + [H],3.651
C-H,Cc1cc2ccc(N(O)CO)cc2c(NCc2[c]ccnc2)c1C + [H],4.862
C-H,Cc1cc2ccc(N(O)CO)cc2c(NCc2c[c]cnc2)c1C + [H],4.915
C-H,Cc1cc2ccc(N(O)CO)cc2c(NCc2cc[c]nc2)c1C + [H],4.722
C-H,Cc1cc2ccc(N(O)CO)cc2c(NCc2[c]nccc2)c1C + [H],4.694
C-H,[CH2]c1c(C)cc2ccc(N(O)CO)cc2c1NCc1cccnc1 + [H],3.772

**Cc1cc2ccncc2cc1NCCCO**

bond,radicals formed,enthalpy of homolysis (eV)
C-C,[CH3] + OCCCNc1[c]cc2ccncc2c1,4.536
C-N,Cc1[c]cc2cnccc2c1 + [NH]CCCO,4.403
C-N,Cc1cc2ccncc2cc1[NH] + [CH2]CCO,3.221
C-C,[CH2]Nc1cc2cnccc2cc1C + [CH2]CO,3.605
C-C,[CH2]CNc1cc2cnccc2cc1C + [CH2]O,3.838
C-O,[CH2]CCNc1cc2cnccc2cc1C + [OH],4.124
C-H,[CH2]c1cc2ccncc2cc1NCCCO + [H],3.948
C-H,Cc1[c]c2ccncc2cc1NCCCO + [H],4.900
C-H,Cc1cc2[c]cncc2cc1NCCCO + [H],4.903
C-H,Cc1cc2c[c]ncc2cc1NCCCO + [H],4.710
C-H,Cc1cc2ccn[c]c2cc1NCCCO + [H],4.580
C-H,Cc1cc2ccncc2[c]c1NCCCO + [H],4.920
N-H,Cc1cc2ccncc2cc1[N]CCCO + [H],3.749
C-H,Cc1cc2ccncc2cc1N[CH]CCO + [H],3.902
C-H,Cc1cc2ccncc2cc1NC[CH]CO + [H],4.362
C-H,Cc1cc2ccncc2cc1NCC[CH]O + [H],4.091
O-H,Cc1cc2ccncc2cc1NCCC[O] + [H],4.585

**Cc1cc2cscc2c(C(=O)OCN)c1C(Cl)C(F)(F)F**

bond,radicals formed,enthalpy of homolysis (eV)
C-C,[CH3] + NCOC(=O)c1c(C(Cl)C(F)(F)F)[c]cc2cscc12,4.284
C-C,Cc1cc2cscc2[c]c1C(Cl)C(F)(F)F + NCO[C]=O,4.390
C-O,Cc1cc2cscc2c([C]=O)c1C(Cl)C(F)(F)F + NC[O],4.176
C-O,Cc1cc2cscc2c(C([O])=O)c1C(Cl)C(F)(F)F + [CH2]N,3.787
C-N,[CH2]OC(=O)c1c(C(Cl)C(F)(F)F)c(C)cc2cscc12 + [NH2],4.014
C-C,Cc1[c]c(C(=O)OCN)c2cscc2c1 + FC(F)(F)[CH]Cl,3.992
C-Cl,Cc1cc2cscc2c(C(=O)OCN)c1[CH]C(F)(F)F + [Cl],2.914
C-C,Cc1cc2cscc2c(C(=O)OCN)c1[CH]Cl + F[C](F)F,3.503
C-F,Cc1cc2cscc2c(C(=O)OCN)c1C(Cl)[C](F)F + [F],5.397
C-H,[CH2]c1cc2cscc2c(C(=O)OCN)c1C(Cl)C(F)(F)F + [H],3.818
C-H,Cc1[c]c2cscc2c(C(=O)OCN)c1C(Cl)C(F)(F)F + [H],4.898
C-H,Cc1cc2[c]scc2c(C(=O)OCN)c1C(Cl)C(F)(F)F + [H],5.159
C-H,Cc1cc2cs[c]c2c(C(=O)OCN)c1C(Cl)C(F)(F)F + [H],5.124
C-H,Cc1cc2cscc2c(C(=O)O[CH]N)c1C(Cl)C(F)(F)F + [H],4.283
N-H,Cc1cc2cscc2c(C(=O)OC[NH])c1C(Cl)C(F)(F)F + [H],4.556
C-H,Cc1cc2cscc2c(C(=O)OCN)c1[C](Cl)C(F)(F)F + [H],3.877

**Cc1cc2n[nH]nc2c(P(C)C)c1CN**

bond,radicals formed,enthalpy of homolysis (eV)
C-C,[CH3] + CP(C)c1c(CN)[c]cc2n[nH]nc12,4.438
C-P,Cc1cc2n[nH]nc2[c]c1CN + C[P]C,3.750
C-P,C[P]c1c(CN)c(C)cc2n[nH]nc12 + [CH3],3.062
C-C,Cc1[c]c(P(C)C)c2n[nH]nc2c1 + [CH2]N,4.005
C-N,[CH2]c1c(C)cc2n[nH]nc2c1P(C)C + [NH2],3.133
C-H,[CH2]c1cc2n[nH]nc2c(P(C)C)c1CN + [H],3.903
C-H,Cc1[c]c2n[nH]nc2c(P(C)C)c1CN + [H],4.946
N-H,Cc1cc2c(c(P(C)C)c1CN)=N[N]N=2 + [H],4.390
C-H,[CH2]P(C)c1c(CN)c(C)cc2n[nH]nc12 + [H],4.242
C-H,Cc1cc2n[nH]nc2c(P(C)C)c1[CH]N + [H],3.382
N-H,Cc1cc2n[nH]nc2c(P(C)C)c1C[NH] + [H],4.344

**Cc1cc[nH]c1**

bond,radicals formed,enthalpy of homolysis (eV)
C-C,[CH3] + [c]1cc[nH]c1,4.732
C-H,[CH2]c1cc[nH]c1 + [H],3.909
C-H,Cc1[c]c[nH]c1 + [H],5.165
C-H,Cc1c[c][nH]c1 + [H],5.178
N-H,CC1=C[N]C=C1 + [H],4.044
C-H,Cc1[c][nH]cc1 + [H],5.193